# Calculated isomers (isolated molecules, 298.15 K)

## C12H20N3OPSSi (±0.3 kcal/mol)

isomer: relative enthalpy (kcal/mol)
- CC[Si@@](C)(COC)C[P@@](C)c1nncc2csnc12: 0.0
- CC[Si@@](C)(COC)C[P@](C)c1nncc2csnc12: 0.6

## C7H14N4O3 (±0.2 kcal/mol)

- C[C@@]1(/C=N/O)CN(/C=N/O)C[C@@H]1NO: 0.0
- C[C@@]1(/C=N/O)CN(/C=N\O)C[C@H]1NO: 2.8
- C[C@@]1(/C=N/O)CN(/C=N\O)C[C@@H]1NO: 1.0
- C[C@@]1(/C=N/O)CN(/C=N/O)C[C@H]1NO: 0.8

## C5H9N2P (±0.4 kcal/mol)

- CP(C)n1ccnc1: 0.0
- CP(C)c1ccn[nH]1: 14.5
- CP(C)c1c[nH]cn1: 3.0
- CP(C)c1cc[nH]n1: 15.6
- CP(C)[C@@H]1N[C@H]1C#N: 36.8

## C15H26OS (±0.3 kcal/mol)

- C1CC[C@@]2(C[C@@H]3CCOC3)CCCC[C@H]2SC1: 1.4
- C1CC[C@@]2(C[C@@H]3CCOC3)CCCC[C@@H]2SC1: 0.0
- C1CC[C@@]2(C[C@H]3CCOC3)CCCC[C@@H]2SC1: 0.0
- C1CC[C@@]2(C[C@H]3CCOC3)CCCC[C@H]2SC1: 2.0

## C7H11NOS (±0.5 kcal/mol)

- O=C1C[C@@H](C2CC2)CN1S: 8.3
- CO[C@@H](N)Cc1cccs1: 0.6
- C#CCC(=O)N(C)CSC: 27.8
- CSC[C@@H](CC#N)CC=O: 0.0
- CC#CCN(C)C(=O)CS: 24.9
- CSc1cc(C(C)C)on1: 16.9

## C11H9N3O5 (±0.8 kcal/mol)

- O=C(COc1ocnc1[N+](=O)[O-])Nc1ccccc1: 62.1
- O=C(O)c1cccc(NC(=O)c2coc(NO)n2)c1: 0.0
- COc1c(NC(=O)c2ncno2)cccc1C(=O)O: 1.6

## C11H9F3O2 (±0.3 kcal/mol)

- O=C(/C=C\c1ccc(F)cc1)OCC(F)F: 5.0
- O=C(/C=C/c1ccc(F)cc1)OCC(F)F: 0.0

## C10H11BrOS (±0.6 kcal/mol)

- Cc1ccc(COC(=S)CBr)cc1: 12.2
- O=C(CBr)SCCc1ccccc1: 0.7
- O=C(CCc1ccccc1)SCBr: 0.0